**Computed conformers of O=C(N[C@@H]1CCN[C@@H](CO)CC1)[C@H]1CCC[C@@H]1Cl (gas phase, atoms numbered as in the SMILES, hydrogens last, ±0.4 kJ/mol)**

| conformer | shape | energy above the lowest (kJ/mol) |
| --- | --- | --- |
| 1 | O1-C2-N3-C4 0°; C2-N3-C4-C5 -157°; N7-C8-C9-O10 -55°; C8-C9-O10-H29 39°; O1-C2-C13-C14 -35°; hydrogen bond O10-H···N7 2.19 Å | 0.00 |
| 2 | O1-C2-N3-C4 1°; C2-N3-C4-C5 -159°; N7-C8-C9-O10 58°; C8-C9-O10-H29 -38°; O1-C2-C13-C14 -32°; hydrogen bond O10-H···N7 2.29 Å | 3.72 |
| 3 | O1-C2-N3-C4 -1°; C2-N3-C4-C5 -159°; N7-C8-C9-O10 -176°; C8-C9-O10-H29 -74°; O1-C2-C13-C14 -33° | 9.15 |
| 4 | O1-C2-N3-C4 -3°; C2-N3-C4-C5 -76°; N7-C8-C9-O10 -53°; C8-C9-O10-H29 40°; O1-C2-C13-C14 119°; hydrogen bond O10-H···N7 2.18 Å | 10.87 |
| 5 | O1-C2-N3-C4 -4°; C2-N3-C4-C5 -152°; N7-C8-C9-O10 67°; C8-C9-O10-H29 81°; O1-C2-C13-C14 -11° | 11.88 |